Computed electron affinities of radicals (isolated molecules, 298.15 K, from a machine-learned potential, ±0.4 kcal/mol):

radical: anion; electron affinity (kcal/mol)
- [C]#CCN=C=O: [C-]#CCN=C=O; 77.7
- [CH2]C(=O)CCN=C=O: [CH2-]C(=O)CCN=C=O; 51.3
- CC(=O)[CH]CN=C=O: CC(=O)[CH-]CN=C=O; 53.2
- CC(=O)[CH]N=C=O: CC(=O)[CH-]N=C=O; 46.4